Computed enthalpies of isomers of C11H18S (gas phase, 298.15 K, ±0.9 kJ/mol):

{"isomer": "C=CC[C@H](C=C)C[C@@H](C=C)SC", "enthalpy_above_the_lowest_of_these_kj_per_mol": 0.0}
{"isomer": "C=CC[C@H](C=C)C[C@H](C=C)SC", "enthalpy_above_the_lowest_of_these_kj_per_mol": 4.0}